Bond lengths and angles (calculated, isolated molecules, atoms numbered as in the SMILES, hydrogens last)

CC(C)(C)Cc1cccc(S(C)(=O)=O)c1

{"bond": "C1-C2", "length_angstrom": 1.526}
{"bond": "C2-C3", "length_angstrom": 1.527}
{"bond": "C2-C4", "length_angstrom": 1.526}
{"bond": "C2-C5", "length_angstrom": 1.545}
{"bond": "C5-C6", "length_angstrom": 1.503}
{"bond": "C6:C7", "length_angstrom": 1.396}
{"bond": "C7:C8", "length_angstrom": 1.391}
{"bond": "C8:C9", "length_angstrom": 1.389}
{"bond": "C9:C10", "length_angstrom": 1.391}
{"bond": "C10-S11", "length_angstrom": 1.764}
{"bond": "S11-C12", "length_angstrom": 1.768}
{"bond": "S11=O13", "length_angstrom": 1.434}
{"bond": "S11=O14", "length_angstrom": 1.433}
{"bond": "C10:C15", "length_angstrom": 1.390}
{"bond": "C15:C6", "length_angstrom": 1.395}

{"angle": "C1-C2-C3", "value_degrees": 109.2}
{"angle": "C1-C2-C4", "value_degrees": 109.5}
{"angle": "C1-C2-C5", "value_degrees": 110.7}
{"angle": "C3-C2-C4", "value_degrees": 109.2}
{"angle": "C3-C2-C5", "value_degrees": 107.4}
{"angle": "C4-C2-C5", "value_degrees": 110.7}
{"angle": "C2-C5-C6", "value_degrees": 115.3}
{"angle": "C5-C6-C7", "value_degrees": 121.1}
{"angle": "C5-C6-C15", "value_degrees": 120.8}
{"angle": "C7-C6-C15", "value_degrees": 118.1}
{"angle": "C6-C7-C8", "value_degrees": 121.5}
{"angle": "C7-C8-C9", "value_degrees": 120.1}
{"angle": "C8-C9-C10", "value_degrees": 118.4}
{"angle": "C9-C10-S11", "value_degrees": 119.2}

COc1ccc(/C=C/OCN(C)C)cc1

{"bond": "C1-O2", "length_angstrom": 1.413}
{"bond": "O2-C3", "length_angstrom": 1.361}
{"bond": "C3:C4", "length_angstrom": 1.390}
{"bond": "C4:C5", "length_angstrom": 1.395}
{"bond": "C5:C6", "length_angstrom": 1.392}
{"bond": "C6-C7", "length_angstrom": 1.467}
{"bond": "C7=C8", "length_angstrom": 1.341}
{"bond": "C8-O9", "length_angstrom": 1.351}
{"bond": "O9-C10", "length_angstrom": 1.439}
{"bond": "C10-N11", "length_angstrom": 1.414}
{"bond": "N11-C12", "length_angstrom": 1.454}
{"bond": "N11-C13", "length_angstrom": 1.454}
{"bond": "C6:C14", "length_angstrom": 1.403}
{"bond": "C14:C15", "length_angstrom": 1.381}
{"bond": "C15:C3", "length_angstrom": 1.397}

{"angle": "C1-O2-C3", "value_degrees": 116.7}
{"angle": "O2-C3-C4", "value_degrees": 124.7}
{"angle": "O2-C3-C15", "value_degrees": 115.8}
{"angle": "C4-C3-C15", "value_degrees": 119.5}
{"angle": "C3-C4-C5", "value_degrees": 119.4}
{"angle": "C4-C5-C6", "value_degrees": 122.1}
{"angle": "C5-C6-C7", "value_degrees": 119.6}
{"angle": "C5-C6-C14", "value_degrees": 117.3}
{"angle": "C7-C6-C14", "value_degrees": 123.1}
{"angle": "C6-C7-C8", "value_degrees": 123.6}
{"angle": "C7-C8-O9", "value_degrees": 127.6}
{"angle": "C8-O9-C10", "value_degrees": 116.4}
{"angle": "O9-C10-N11", "value_degrees": 110.8}
{"angle": "C10-N11-C12", "value_degrees": 113.2}

COc1ccc(/C=C\OCN(C)C)cc1

{"bond": "C1-O2", "length_angstrom": 1.413}
{"bond": "O2-C3", "length_angstrom": 1.361}
{"bond": "C3:C4", "length_angstrom": 1.396}
{"bond": "C4:C5", "length_angstrom": 1.383}
{"bond": "C5:C6", "length_angstrom": 1.406}
{"bond": "C6-C7", "length_angstrom": 1.461}
{"bond": "C7=C8", "length_angstrom": 1.340}
{"bond": "C8-O9", "length_angstrom": 1.357}
{"bond": "O9-C10", "length_angstrom": 1.441}
{"bond": "C10-N11", "length_angstrom": 1.420}
{"bond": "N11-C12", "length_angstrom": 1.454}
{"bond": "N11-C13", "length_angstrom": 1.454}
{"bond": "C6:C14", "length_angstrom": 1.396}
{"bond": "C14:C15", "length_angstrom": 1.392}
{"bond": "C15:C3", "length_angstrom": 1.391}

{"angle": "C1-O2-C3", "value_degrees": 116.7}
{"angle": "O2-C3-C4", "value_degrees": 115.9}
{"angle": "O2-C3-C15", "value_degrees": 124.6}
{"angle": "C4-C3-C15", "value_degrees": 119.5}
{"angle": "C3-C4-C5", "value_degrees": 120.6}
{"angle": "C4-C5-C6", "value_degrees": 121.0}
{"angle": "C5-C6-C7", "value_degrees": 124.2}
{"angle": "C5-C6-C14", "value_degrees": 117.4}
{"angle": "C7-C6-C14", "value_degrees": 118.4}
{"angle": "C6-C7-C8", "value_degrees": 129.2}
{"angle": "C7-C8-O9", "value_degrees": 124.0}
{"angle": "C8-O9-C10", "value_degrees": 116.0}
{"angle": "O9-C10-N11", "value_degrees": 114.6}
{"angle": "C10-N11-C12", "value_degrees": 112.7}

O[C@@H]1N[C@@H]1C1CCC1

{"bond": "O1-C2", "length_angstrom": 1.385}
{"bond": "C2-N3", "length_angstrom": 1.449}
{"bond": "N3-C4", "length_angstrom": 1.485}
{"bond": "C4-C5", "length_angstrom": 1.499}
{"bond": "C5-C6", "length_angstrom": 1.547}
{"bond": "C6-C7", "length_angstrom": 1.543}
{"bond": "C7-C8", "length_angstrom": 1.544}
{"bond": "C4-C2", "length_angstrom": 1.477}
{"bond": "C8-C5", "length_angstrom": 1.547}

{"angle": "O1-C2-N3", "value_degrees": 117.4}
{"angle": "O1-C2-C4", "value_degrees": 123.7}
{"angle": "N3-C2-C4", "value_degrees": 61.0}
{"angle": "C2-N3-C4", "value_degrees": 60.4}
{"angle": "N3-C4-C5", "value_degrees": 116.9}
{"angle": "N3-C4-C2", "value_degrees": 58.6}
{"angle": "C5-C4-C2", "value_degrees": 124.0}
{"angle": "C4-C5-C6", "value_degrees": 117.5}
{"angle": "C4-C5-C8", "value_degrees": 121.1}
{"angle": "C6-C5-C8", "value_degrees": 87.8}
{"angle": "C5-C6-C7", "value_degrees": 88.3}
{"angle": "C6-C7-C8", "value_degrees": 88.1}
{"angle": "C7-C8-C5", "value_degrees": 88.3}